Calculated isomers of C5H7NO3 (isolated molecules, 298.15 K, machine-learned potential, ±0.4 kcal/mol):

| isomer | ΔH relative to the lowest isomer listed (kcal/mol) |
| --- | --- |
| C/C(=C/C(N)=O)C(=O)O | 0.0 |
| NC(=O)C/C(O)=C/C=O | 8.6 |
| NC(=O)/C=C(\O)CC=O | 10.4 |
| NC(=O)[C@H](O)/C=C\C=O | 21.9 |
| NC(=O)C(=O)/C=C/CO | 23.8 |
| N#CC[C@H](O)[C@@H](O)C=O | 30.9 |
| N[C@H](O)/C=C\C(=O)C=O | 44.3 |
| C=C/C=C(\O)C[N+](=O)[O-] | 99.2 |
| C/C(=C/[N+](=O)[O-])[C@H]1CO1 | 118.9 |
| O=[N+]([O-])CC=C=CCO | 121.4 |
| COC=C=CC[N+](=O)[O-] | 129.9 |
| COCC=C=C[N+](=O)[O-] | 133.9 |